# Geometry (computed, isolated molecules, Å, at the energy minimum)

34
C12H19OPS
C -1.791 -2.034 -2.150
P 2.057 0.124 1.083
H -2.298 -2.156 -3.102
C -0.656 1.944 0.359
H 3.810 -1.514 1.373
H -3.023 -1.471 0.787
H 3.011 2.372 0.984
C -1.146 -0.530 0.294
H 2.383 -2.267 0.677
H -4.478 1.401 2.643
H 0.117 1.879 -1.641
H 3.799 1.303 -0.198
C 0.043 -0.735 -0.654
C -3.703 1.248 1.934
C -2.831 1.079 1.118
O -2.742 -1.664 -1.195
H -0.294 1.881 1.388
H 1.845 0.220 -1.322
S -0.503 -0.784 -2.394
C 3.016 -1.381 0.639
H -1.729 -2.601 0.333
C 0.491 1.745 -0.623
H -0.764 -0.630 1.317
H -1.312 -2.977 -1.862
H 0.478 -1.717 -0.444
C 1.117 0.350 -0.513
C 3.385 1.365 0.810
H 4.181 1.180 1.531
C -2.187 -1.628 0.110
H -2.153 0.978 -0.850
H -1.093 2.934 0.231
C -1.744 0.880 0.159
H 3.461 -1.303 -0.355
H 1.253 2.509 -0.469
SMILES: C#C[C@H]1CC[C@@H](P(C)C)[C@@H]2SCOC[C@@H]21

29
C10H13BO5
H -0.332 -2.405 0.085
H -1.349 0.759 1.728
H 3.235 0.544 -1.244
B 2.987 1.321 0.815
O 1.491 -0.771 0.409
C -1.571 0.759 -0.391
H 2.304 1.839 2.595
C -2.077 -1.751 1.032
H 2.774 2.249 -1.200
H -3.518 -1.736 2.782
O 2.068 1.861 1.667
O -2.458 1.044 -1.163
H -0.396 1.984 0.904
H -1.707 -3.069 -1.872
H -1.255 -0.295 -2.828
C -0.837 -0.992 -2.109
C 2.623 1.281 -0.725
C -1.187 -1.761 -0.116
O 1.227 0.980 -0.963
H 4.464 1.008 2.086
H -2.822 -1.715 -1.564
C -1.362 1.479 0.910
C 0.795 -0.110 -0.325
H -2.161 2.198 1.057
O 4.243 0.924 1.158
C -2.844 -1.739 1.962
H 0.085 -1.428 -2.490
C -1.789 -2.047 -1.514
C -0.632 -0.412 -0.687
SMILES: C#C[C@H]1CC[C@]1(C(C)=O)C(=O)OCB(O)O